Bond dissociation enthalpy by substituent, computed (gas phase, 298.15 K, ±0.5 kcal/mol):

substituent: molecule, product, bond dissociation enthalpy (kcal/mol)
ethynyl: C#CCC(O)COS(C)(=O)=O, C#CC[CH]O + [CH2]OS(C)(=O)=O, 89.4
methoxy: COCC(O)COS(C)(=O)=O, COC[CH]O + [CH2]OS(C)(=O)=O, 88.0
ethyl: CCCC(O)COS(C)(=O)=O, CCC[CH]O + [CH2]OS(C)(=O)=O, 89.3
tert-butyl: CC(C)(C)CC(O)COS(C)(=O)=O, CC(C)(C)C[CH]O + [CH2]OS(C)(=O)=O, 87.8
amino: CS(=O)(=O)OCC(O)CN, [CH2]OS(C)(=O)=O + NC[CH]O, 88.7
chloro: CS(=O)(=O)OCC(O)CCl, [CH2]OS(C)(=O)=O + O[CH]CCl, 87.4
H: CC(O)COS(C)(=O)=O, C[CH]O + [CH2]OS(C)(=O)=O, 89.3
acetyl: CC(=O)CC(O)COS(C)(=O)=O, CC(=O)C[CH]O + [CH2]OS(C)(=O)=O, 88.1

ethyl: CCCC(O)(C#N)CC, CCCC([O])(C#N)CC + [H], 106.9
trimethylsilyl: CCC(O)(C#N)C[Si](C)(C)C, CCC([O])(C#N)C[Si](C)(C)C + [H], 107.1
dihydroxyboryl: CCC(O)(C#N)CB(O)O, CCC([O])(C#N)CB(O)O + [H], 108.0
H: CCC(C)(O)C#N, CCC(C)([O])C#N + [H], 107.7
vinyl: C=CCC(O)(C#N)CC, C=CCC([O])(C#N)CC + [H], 109.0
4-cyanophenyl: CCC(O)(C#N)Cc1ccc(C#N)cc1, CCC([O])(C#N)Cc1ccc(C#N)cc1 + [H], 109.2